**Bond strengths, computed (gas phase, 298.15 K, some bonds left out, machine-learned potential, ±0.02 eV)**

C=CN(C(=O)Nc1cccnn1)c1nnn(C#N)n1:

{"bond": "C-N", "radicals_formed": "C=C[N]c1nnn(C#N)n1 + O=[C]Nc1cccnn1", "bond_dissociation_enthalpy_ev": 3.073}
{"bond": "C-N", "radicals_formed": "C=CN([C]=O)c1nnn(C#N)n1 + [NH]c1cccnn1", "bond_dissociation_enthalpy_ev": 3.803}
{"bond": "C-N", "radicals_formed": "C=C[N]C(=O)Nc1cccnn1 + N#Cn1n[c]nn1", "bond_dissociation_enthalpy_ev": 4.056}
{"bond": "C-N", "radicals_formed": "C=CN(C(=O)Nc1cccnn1)C1=N[N]N=N1 + [C]#N", "bond_dissociation_enthalpy_ev": 4.082}
{"bond": "C-N", "radicals_formed": "vinyl radical ([CH]=C) + N#Cn1nnc([N]C(=O)Nc2cccnn2)n1", "bond_dissociation_enthalpy_ev": 4.151}
{"bond": "N-H", "radicals_formed": "C=CN(C(=O)[N]c1cccnn1)c1nnn(C#N)n1 + hydrogen atom ([H])", "bond_dissociation_enthalpy_ev": 4.431}
{"bond": "C-N", "radicals_formed": "C=CN(C([NH])=O)c1nnn(C#N)n1 + [c]1cccnn1", "bond_dissociation_enthalpy_ev": 4.715}
{"bond": "C-H", "radicals_formed": "C=CN(C(=O)Nc1cc[c]nn1)c1nnn(C#N)n1 + hydrogen atom ([H])", "bond_dissociation_enthalpy_ev": 4.778}
{"bond": "C-H", "radicals_formed": "[CH]=CN(C(=O)Nc1cccnn1)c1nnn(C#N)n1 + hydrogen atom ([H])", "bond_dissociation_enthalpy_ev": 4.816}
{"bond": "C-H", "radicals_formed": "C=CN(C(=O)Nc1c[c]cnn1)c1nnn(C#N)n1 + hydrogen atom ([H])", "bond_dissociation_enthalpy_ev": 4.857}
{"bond": "C-H", "radicals_formed": "C=CN(C(=O)Nc1[c]ccnn1)c1nnn(C#N)n1 + hydrogen atom ([H])", "bond_dissociation_enthalpy_ev": 4.876}

COC(O)CC(C)(C)C:

{"bond": "C-O", "radicals_formed": "methyl radical ([CH3]) + CC(C)(C)CC([O])O", "bond_dissociation_enthalpy_ev": 3.590}
{"bond": "C-C", "radicals_formed": "COC(O)C[C](C)C + methyl radical ([CH3])", "bond_dissociation_enthalpy_ev": 3.704}
{"bond": "C-C", "radicals_formed": "[CH2]C(O)OC + tert-butyl radical (C[C](C)C)", "bond_dissociation_enthalpy_ev": 3.735}
{"bond": "C-C", "radicals_formed": "CO[CH]O + [CH2]C(C)(C)C", "bond_dissociation_enthalpy_ev": 3.808}
{"bond": "C-O", "radicals_formed": "methoxy radical (C[O]) + CC(C)(C)C[CH]O", "bond_dissociation_enthalpy_ev": 3.875}
{"bond": "C-H", "radicals_formed": "CO[C](O)CC(C)(C)C + hydrogen atom ([H])", "bond_dissociation_enthalpy_ev": 4.137}
{"bond": "C-H", "radicals_formed": "[CH2]OC(O)CC(C)(C)C + hydrogen atom ([H])", "bond_dissociation_enthalpy_ev": 4.203}
{"bond": "C-O", "radicals_formed": "CO[CH]CC(C)(C)C + hydroxyl radical ([OH])", "bond_dissociation_enthalpy_ev": 4.226}
{"bond": "C-H", "radicals_formed": "COC(O)[CH]C(C)(C)C + hydrogen atom ([H])", "bond_dissociation_enthalpy_ev": 4.316}
{"bond": "C-H", "radicals_formed": "[CH2]C(C)(C)CC(O)OC + hydrogen atom ([H])", "bond_dissociation_enthalpy_ev": 4.414}
{"bond": "O-H", "radicals_formed": "COC([O])CC(C)(C)C + hydrogen atom ([H])", "bond_dissociation_enthalpy_ev": 4.561}

ClCC1CCCO1:

{"bond": "C-C", "radicals_formed": "[CH2]Cl + [CH]1CCCO1", "bond_dissociation_enthalpy_ev": 3.675}
{"bond": "C-Cl", "radicals_formed": "chlorine atom ([Cl]) + [CH2]C1CCCO1", "bond_dissociation_enthalpy_ev": 3.742}
{"bond": "C-H", "radicals_formed": "ClC[C]1CCCO1 + hydrogen atom ([H])", "bond_dissociation_enthalpy_ev": 3.897}
{"bond": "C-H", "radicals_formed": "ClCC1CC[CH]O1 + hydrogen atom ([H])", "bond_dissociation_enthalpy_ev": 4.081}
{"bond": "C-H", "radicals_formed": "ClCC1C[CH]CO1 + hydrogen atom ([H])", "bond_dissociation_enthalpy_ev": 4.268}
{"bond": "C-H", "radicals_formed": "Cl[CH]C1CCCO1 + hydrogen atom ([H])", "bond_dissociation_enthalpy_ev": 4.280}
{"bond": "C-H", "radicals_formed": "ClCC1[CH]CCO1 + hydrogen atom ([H])", "bond_dissociation_enthalpy_ev": 4.285}

CC1(CO)OCCO1:

{"bond": "C-C", "radicals_formed": "C[C]1OCCO1 + [CH2]O", "bond_dissociation_enthalpy_ev": 3.643}
{"bond": "C-C", "radicals_formed": "methyl radical ([CH3]) + OC[C]1OCCO1", "bond_dissociation_enthalpy_ev": 3.821}
{"bond": "C-H", "radicals_formed": "CC1([CH]O)OCCO1 + hydrogen atom ([H])", "bond_dissociation_enthalpy_ev": 4.125}
{"bond": "C-H", "radicals_formed": "CC1(CO)O[CH]CO1 + hydrogen atom ([H])", "bond_dissociation_enthalpy_ev": 4.149}
{"bond": "C-O", "radicals_formed": "[CH2]C1(C)OCCO1 + hydroxyl radical ([OH])", "bond_dissociation_enthalpy_ev": 4.214}
{"bond": "C-H", "radicals_formed": "[CH2]C1(CO)OCCO1 + hydrogen atom ([H])", "bond_dissociation_enthalpy_ev": 4.495}
{"bond": "O-H", "radicals_formed": "CC1(C[O])OCCO1 + hydrogen atom ([H])", "bond_dissociation_enthalpy_ev": 4.622}

CC(P(C)CS(C)(=O)=O)P(C)c1ccc(CN)c(S(=O)(=O)CCl)n1:

{"bond": "C-P", "radicals_formed": "C[CH]P(C)CS(C)(=O)=O + C[P]c1ccc(CN)c(S(=O)(=O)CCl)n1", "bond_dissociation_enthalpy_ev": 2.882}
{"bond": "C-S", "radicals_formed": "CC(P(C)CS(C)(=O)=O)P(C)c1ccc(CN)c([S](=O)=O)n1 + [CH2]Cl", "bond_dissociation_enthalpy_ev": 2.952}
{"bond": "C-S", "radicals_formed": "CC(P(C)C[S](=O)=O)P(C)c1ccc(CN)c(S(=O)(=O)CCl)n1 + methyl radical ([CH3])", "bond_dissociation_enthalpy_ev": 2.989}
{"bond": "C-P", "radicals_formed": "CC([P]c1ccc(CN)c(S(=O)(=O)CCl)n1)P(C)CS(C)(=O)=O + methyl radical ([CH3])", "bond_dissociation_enthalpy_ev": 3.020}
{"bond": "C-S", "radicals_formed": "[CH2]P(C)C(C)P(C)c1ccc(CN)c(S(=O)(=O)CCl)n1 + C[S](=O)=O", "bond_dissociation_enthalpy_ev": 3.025}
{"bond": "C-P", "radicals_formed": "C[CH]P(C)c1ccc(CN)c(S(=O)(=O)CCl)n1 + C[P]CS(C)(=O)=O", "bond_dissociation_enthalpy_ev": 3.034}
{"bond": "C-P", "radicals_formed": "CC([P]CS(C)(=O)=O)P(C)c1ccc(CN)c(S(=O)(=O)CCl)n1 + methyl radical ([CH3])", "bond_dissociation_enthalpy_ev": 3.087}
{"bond": "C-N", "radicals_formed": "[CH2]c1ccc(P(C)C(C)P(C)CS(C)(=O)=O)nc1S(=O)(=O)CCl + amino radical ([NH2])", "bond_dissociation_enthalpy_ev": 3.282}
{"bond": "C-H", "radicals_formed": "CC(P(C)CS(C)(=O)=O)P(C)c1ccc([CH]N)c(S(=O)(=O)CCl)n1 + hydrogen atom ([H])", "bond_dissociation_enthalpy_ev": 3.340}
{"bond": "C-P", "radicals_formed": "C[P]C(C)P(C)c1ccc(CN)c(S(=O)(=O)CCl)n1 + [CH2]S(C)(=O)=O", "bond_dissociation_enthalpy_ev": 3.356}
{"bond": "C-S", "radicals_formed": "CC(P(C)CS(C)(=O)=O)P(C)c1ccc(CN)[c]n1 + O=[S](=O)CCl", "bond_dissociation_enthalpy_ev": 3.411}
{"bond": "C-C", "radicals_formed": "methyl radical ([CH3]) + CP([CH]P(C)c1ccc(CN)c(S(=O)(=O)CCl)n1)CS(C)(=O)=O", "bond_dissociation_enthalpy_ev": 3.449}
{"bond": "C-Cl", "radicals_formed": "[CH2]S(=O)(=O)c1nc(P(C)C(C)P(C)CS(C)(=O)=O)ccc1CN + chlorine atom ([Cl])", "bond_dissociation_enthalpy_ev": 3.574}
{"bond": "C-P", "radicals_formed": "C[P]C(C)P(C)CS(C)(=O)=O + NCc1cc[c]nc1S(=O)(=O)CCl", "bond_dissociation_enthalpy_ev": 3.662}
{"bond": "C-H", "radicals_formed": "C[C](P(C)CS(C)(=O)=O)P(C)c1ccc(CN)c(S(=O)(=O)CCl)n1 + hydrogen atom ([H])", "bond_dissociation_enthalpy_ev": 4.008}
{"bond": "C-H", "radicals_formed": "CC(P(C)[CH]S(C)(=O)=O)P(C)c1ccc(CN)c(S(=O)(=O)CCl)n1 + hydrogen atom ([H])", "bond_dissociation_enthalpy_ev": 4.106}
{"bond": "C-H", "radicals_formed": "[CH2]P(CS(C)(=O)=O)C(C)P(C)c1ccc(CN)c(S(=O)(=O)CCl)n1 + hydrogen atom ([H])", "bond_dissociation_enthalpy_ev": 4.150}
{"bond": "C-H", "radicals_formed": "CC(P(C)CS(C)(=O)=O)P(C)c1ccc(CN)c(S(=O)(=O)[CH]Cl)n1 + hydrogen atom ([H])", "bond_dissociation_enthalpy_ev": 4.199}
{"bond": "C-H", "radicals_formed": "[CH2]C(P(C)CS(C)(=O)=O)P(C)c1ccc(CN)c(S(=O)(=O)CCl)n1 + hydrogen atom ([H])", "bond_dissociation_enthalpy_ev": 4.261}
{"bond": "C-C", "radicals_formed": "CC(P(C)CS(C)(=O)=O)P(C)c1cc[c]c(S(=O)(=O)CCl)n1 + [CH2]N", "bond_dissociation_enthalpy_ev": 4.270}
{"bond": "C-H", "radicals_formed": "[CH2]P(c1ccc(CN)c(S(=O)(=O)CCl)n1)C(C)P(C)CS(C)(=O)=O + hydrogen atom ([H])", "bond_dissociation_enthalpy_ev": 4.286}
{"bond": "N-H", "radicals_formed": "CC(P(C)CS(C)(=O)=O)P(C)c1ccc(C[NH])c(S(=O)(=O)CCl)n1 + hydrogen atom ([H])", "bond_dissociation_enthalpy_ev": 4.332}
{"bond": "C-H", "radicals_formed": "[CH2]S(=O)(=O)CP(C)C(C)P(C)c1ccc(CN)c(S(=O)(=O)CCl)n1 + hydrogen atom ([H])", "bond_dissociation_enthalpy_ev": 4.471}
{"bond": "C-H", "radicals_formed": "CC(P(C)CS(C)(=O)=O)P(C)c1c[c]c(CN)c(S(=O)(=O)CCl)n1 + hydrogen atom ([H])", "bond_dissociation_enthalpy_ev": 4.874}
{"bond": "C-H", "radicals_formed": "CC(P(C)CS(C)(=O)=O)P(C)c1[c]cc(CN)c(S(=O)(=O)CCl)n1 + hydrogen atom ([H])", "bond_dissociation_enthalpy_ev": 4.911}

CC(=O)C=CC(=O)OCS(C)(=O)=O:

{"bond": "C-S", "radicals_formed": "[CH2]OC(=O)C=CC(C)=O + C[S](=O)=O", "bond_dissociation_enthalpy_ev": 2.864}
{"bond": "C-S", "radicals_formed": "CC(=O)C=CC(=O)OC[S](=O)=O + methyl radical ([CH3])", "bond_dissociation_enthalpy_ev": 3.118}
{"bond": "C-C", "radicals_formed": "methyl radical ([CH3]) + CS(=O)(=O)COC(=O)C=C[C]=O", "bond_dissociation_enthalpy_ev": 3.756}
{"bond": "C-O", "radicals_formed": "CC(=O)C=CC([O])=O + [CH2]S(C)(=O)=O", "bond_dissociation_enthalpy_ev": 3.814}
{"bond": "C-C", "radicals_formed": "acetyl radical (C[C]=O) + [CH]=CC(=O)OCS(C)(=O)=O", "bond_dissociation_enthalpy_ev": 4.128}
{"bond": "C-H", "radicals_formed": "[CH2]C(=O)C=CC(=O)OCS(C)(=O)=O + hydrogen atom ([H])", "bond_dissociation_enthalpy_ev": 4.140}
{"bond": "C-H", "radicals_formed": "CC(=O)C=CC(=O)O[CH]S(C)(=O)=O + hydrogen atom ([H])", "bond_dissociation_enthalpy_ev": 4.297}
{"bond": "C-O", "radicals_formed": "CC(=O)C=C[C]=O + CS(=O)(=O)C[O]", "bond_dissociation_enthalpy_ev": 4.313}
{"bond": "C-H", "radicals_formed": "[CH2]S(=O)(=O)COC(=O)C=CC(C)=O + hydrogen atom ([H])", "bond_dissociation_enthalpy_ev": 4.527}
{"bond": "C-C", "radicals_formed": "[CH]=CC(C)=O + CS(=O)(=O)CO[C]=O", "bond_dissociation_enthalpy_ev": 4.530}
{"bond": "C-H", "radicals_formed": "CC(=O)[C]=CC(=O)OCS(C)(=O)=O + hydrogen atom ([H])", "bond_dissociation_enthalpy_ev": 4.633}
{"bond": "C-H", "radicals_formed": "CC(=O)C=[C]C(=O)OCS(C)(=O)=O + hydrogen atom ([H])", "bond_dissociation_enthalpy_ev": 4.853}

CC(=NO)B(O)O:

{"bond": "N-O", "radicals_formed": "CC(=[N])B(O)O + hydroxyl radical ([OH])", "bond_dissociation_enthalpy_ev": 2.707}
{"bond": "O-H", "radicals_formed": "CC(=N[O])B(O)O + hydrogen atom ([H])", "bond_dissociation_enthalpy_ev": 3.601}
{"bond": "C-H", "radicals_formed": "[CH2]C(=NO)B(O)O + hydrogen atom ([H])", "bond_dissociation_enthalpy_ev": 3.867}
{"bond": "C-B", "radicals_formed": "C[C]=NO + O[B]O", "bond_dissociation_enthalpy_ev": 4.841}
{"bond": "O-H", "radicals_formed": "CC(=NO)B([O])O + hydrogen atom ([H])", "bond_dissociation_enthalpy_ev": 5.096}
{"bond": "B-O", "radicals_formed": "CC([B]O)=NO + hydroxyl radical ([OH])", "bond_dissociation_enthalpy_ev": 6.609}